Computed enthalpies of isomers (gas phase, 298.15 K):

C11H16F3NO3S (±0.3 kcal/mol)

{"isomer": "COC(=O)[C@@H]1CC[C@@H](C(F)(F)F)S[C@@H]2NCOC[C@H]21", "enthalpy_above_the_lowest_of_these_kcal_per_mol": 0.0}
{"isomer": "COC(=O)[C@@H]1CC[C@@H](C(F)(F)F)S[C@H]2NCOC[C@H]21", "enthalpy_above_the_lowest_of_these_kcal_per_mol": 0.7}
{"isomer": "COC(=O)[C@@H]1CC[C@@H](C(F)(F)F)S[C@H]2NCOC[C@@H]21", "enthalpy_above_the_lowest_of_these_kcal_per_mol": 1.5}
{"isomer": "COC(=O)[C@@H]1CC[C@@H](C(F)(F)F)S[C@@H]2NCOC[C@@H]21", "enthalpy_above_the_lowest_of_these_kcal_per_mol": 4.6}

C6H8O4 (±0.2 kcal/mol)

{"isomer": "CC(=O)O[C@@H](C=O)/C=C\\O", "enthalpy_above_the_lowest_of_these_kcal_per_mol": 0.0}
{"isomer": "CC(=O)O[C@@H](C=O)/C=C/O", "enthalpy_above_the_lowest_of_these_kcal_per_mol": 3.0}

C13H17ClFNO5S (±0.3 kcal/mol)

{"isomer": "CCc1coc(OC[C@@H]2C[C@](O)(F)[C@@H](Cl)[C@@]2(SC)C(=O)O)n1", "enthalpy_above_the_lowest_of_these_kcal_per_mol": 0.0}
{"isomer": "CCc1coc(OC[C@@H]2C[C@@](O)(F)[C@@H](Cl)[C@@]2(SC)C(=O)O)n1", "enthalpy_above_the_lowest_of_these_kcal_per_mol": 0.8}
{"isomer": "CCc1coc(OC[C@@H]2C[C@@](O)(F)[C@@H](Cl)[C@]2(SC)C(=O)O)n1", "enthalpy_above_the_lowest_of_these_kcal_per_mol": 1.1}
{"isomer": "CCc1coc(OC[C@@H]2C[C@@](O)(F)[C@H](Cl)[C@]2(SC)C(=O)O)n1", "enthalpy_above_the_lowest_of_these_kcal_per_mol": 1.6}

C6H7F3O3 (±0.2 kcal/mol)

{"isomer": "COC(=O)/C=C(\\O)CC(F)(F)F", "enthalpy_above_the_lowest_of_these_kcal_per_mol": 0.0}
{"isomer": "COC(=O)/C=C(/O)CC(F)(F)F", "enthalpy_above_the_lowest_of_these_kcal_per_mol": 7.7}

C4H7BO4 (±0.4 kcal/mol)

{"isomer": "CC(=O)OBCC(=O)O", "enthalpy_above_the_lowest_of_these_kcal_per_mol": 0.0}
{"isomer": "O=C(O)CBCC(=O)O", "enthalpy_above_the_lowest_of_these_kcal_per_mol": 24.6}
{"isomer": "O=C(O)BCCC(=O)O", "enthalpy_above_the_lowest_of_these_kcal_per_mol": 35.2}

C9H12O (±0.5 kcal/mol)

{"isomer": "C=C(C)[C@@H]1CC=CC(=O)C1", "enthalpy_above_the_lowest_of_these_kcal_per_mol": 0.0}
{"isomer": "C=Cc1ccc(C(C)C)o1", "enthalpy_above_the_lowest_of_these_kcal_per_mol": 1.2}
{"isomer": "CC/C(C)=C/c1ccco1", "enthalpy_above_the_lowest_of_these_kcal_per_mol": 3.7}
{"isomer": "c1coc(CCC2CC2)c1", "enthalpy_above_the_lowest_of_these_kcal_per_mol": 15.7}
{"isomer": "CC#C[C@@H]1CCC=C1CO", "enthalpy_above_the_lowest_of_these_kcal_per_mol": 32.2}
{"isomer": "C#CC/C=C(\\O)CC1CC1", "enthalpy_above_the_lowest_of_these_kcal_per_mol": 53.3}